Computed bonds broken and formed (gas phase, 298.15 K, bond dissociation enthalpies in kJ/mol, machine-learned potential, ±2 kJ/mol)

CC=NCc1ccccc1 + hydrogen bromide (Br) → CC=NBr + toluene (Cc1ccccc1)
Broken: N-C in CC=NCc1ccccc1 260.2, Br-H in hydrogen bromide (Br) 364.7
Formed: N-Br in CC=NBr 181.7, C-H in toluene (Cc1ccccc1) 374.7
ΔH = 624.9 - 556.4 = 68.5 kJ/mol